Reaction enthalpies from bond strengths (calculated, isolated molecules, 298.15 K, bond dissociation enthalpies in kJ/mol, ±2 kJ/mol)

Cc1cc2ccc(C#N)cc2o1 + O -> CO + N#Cc1ccc2ccoc2c1; broken C-C in Cc1cc2ccc(C#N)cc2o1 478.5, O-H in O 496.4; formed C-O in CO 384.1, C-H in N#Cc1ccc2ccoc2c1 501.8; ΔH 974.9 - 885.9 = 89.0 kJ/mol

Cc1cc2ccc(C(C)(C)C)cc2o1 + CCl -> CC(C)(C)C + Cc1cc2ccc(Cl)cc2o1; broken C-C in Cc1cc2ccc(C(C)(C)C)cc2o1 412.2, C-Cl in CCl 349.7; formed C-C in CC(C)(C)C 366.4, C-Cl in Cc1cc2ccc(Cl)cc2o1 405.4; ΔH 761.9 - 771.8 = -9.9 kJ/mol